# Bonds broken and formed (computed, gas phase, 298.15 K, bond dissociation enthalpies in kJ/mol, ±2 kJ/mol)

C=CC1CCCC1C=O + ammonia, N → C=CC1CCCC1C(N)=O + hydrogen, [H][H]
Broken: C-H in C=CC1CCCC1C=O 375.0, N-H in ammonia, N 448.6
Formed: C-N in C=CC1CCCC1C(N)=O 418.8, H-H in hydrogen, [H][H] 435.4
ΔH = 823.6 - 854.2 = -30.6 kJ/mol